## Geometry, calculated (isolated molecules, Å, at the energy minimum)

### CP(C)C[C@H](CC=O)c1ccc(F)cc1, C12H16FOP

Rotational constants (GHz): 0.823, 0.275, 0.237

31
C12H16FOP
P -2.752 0.468 0.455
H -3.076 1.515 2.625
C 2.034 -0.141 0.995
H -2.235 2.293 -1.111
H 3.971 0.198 1.895
H -0.744 0.252 1.773
C -0.182 -0.527 -0.173
C -0.148 -2.993 -0.782
C 4.043 0.195 -0.240
O 0.130 -2.740 -1.929
C -3.196 1.839 1.592
F 5.368 0.423 -0.261
C 1.994 -0.164 -1.401
H 1.528 -0.217 1.949
C -2.828 1.377 -1.139
C 1.309 -0.269 -0.192
H -2.578 2.723 1.422
C 3.365 0.070 -1.437
H -0.540 1.488 0.536
H -3.866 1.633 -1.352
H -2.471 0.745 -1.950
H -4.242 2.106 1.444
H -0.536 -0.414 -1.200
H -1.550 -2.082 0.481
H 1.449 -0.283 -2.328
C -0.923 0.480 0.718
H 3.902 0.151 -2.370
C -0.483 -1.961 0.258
H -0.194 -4.042 -0.441
H 0.048 -2.216 1.180
C 3.404 0.092 0.982

### CS(=O)(=O)[C@H](CC=O)CC(=O)O, C6H10O5S

Rotational constants (GHz): 1.289, 0.626, 0.541

22
C6H10O5S
C -0.135 0.133 -1.635
O 0.492 -1.929 1.420
H 2.067 1.886 -3.119
H -2.964 -1.610 1.745
C 1.391 0.469 1.887
O -1.917 0.029 2.242
C -2.229 -0.839 1.463
H 2.241 0.065 2.432
O 2.021 -0.899 -0.237
H 0.232 -0.787 -2.084
H -1.031 0.432 -2.184
C -0.480 -0.047 -0.167
H 0.542 0.631 2.546
H -1.490 -1.973 -0.176
H 1.664 1.370 1.345
C 0.890 1.217 -1.839
S 0.949 -0.764 0.712
H -0.643 0.927 0.295
O 1.169 2.067 -1.033
O 1.435 1.158 -3.062
C -1.697 -0.928 0.056
H -2.508 -0.610 -0.608

### CS(=O)(=O)[C@H](CC=O)CC(N)=O, C6H11NO4S

Rotational constants (GHz): 0.985, 0.738, 0.488

23
C6H11NO4S
C 0.096 1.439 -1.449
H 1.711 0.230 -0.764
H 1.394 2.072 0.939
C -0.309 -1.916 0.246
H 0.546 -0.621 -1.772
H -1.564 2.199 -2.341
H -0.075 2.098 1.965
C -0.087 -0.411 0.275
C -1.300 -2.330 -0.800
C 0.650 0.110 -0.971
H -1.051 0.085 0.398
C 0.926 1.693 1.844
O 2.148 -0.596 1.622
O 0.684 2.493 -1.279
H -0.679 -2.278 1.210
O -1.886 -1.564 -1.532
H -1.487 -3.413 -0.873
S 0.824 -0.064 1.782
N -1.110 1.350 -2.058
O 0.007 -0.513 2.874
H -1.599 0.472 -2.101
H 1.532 1.911 2.721
H 0.630 -2.448 0.065

### CS(=O)(=O)[C@H](CC=O)Cc1ccc(N)cc1, C11H15NO3S

Rotational constants (GHz): 0.755, 0.314, 0.255

31
C11H15NO3S
H -1.861 -4.746 0.047
C -1.369 -3.797 -0.224
H 0.318 1.206 2.247
H -1.580 0.974 -1.986
O -3.624 -0.292 -0.608
C 2.549 2.110 -0.145
O -2.445 0.578 1.396
H 4.114 2.948 -1.130
H -0.923 -1.331 -1.073
H 1.611 -0.979 -1.189
H -3.047 -2.529 -0.230
C 0.934 1.125 1.362
H -2.268 -2.659 1.328
C 1.646 -0.091 -0.569
C -0.088 -1.142 0.923
H 0.451 -2.091 0.901
C 2.479 0.958 -0.932
H -0.722 1.667 -0.567
C -2.069 -2.556 0.258
C 1.768 2.180 1.010
H -0.482 -1.001 1.929
H 1.808 3.067 1.629
H -2.394 2.179 -0.953
C -1.272 -1.293 -0.038
H 3.627 3.792 0.216
C 0.854 -0.023 0.577
C -1.679 1.359 -0.975
O -0.355 -3.799 -0.880
N 3.337 3.193 -0.539
H 3.083 0.885 -1.827
S -2.404 0.108 0.039

### CS(=O)(=O)[C@H](CC=O)Cc1ccco1, C9H12O4S

Rotational constants (GHz): 1.091, 0.442, 0.391

26
C9H12O4S
C -0.761 1.166 1.633
C 3.156 0.420 1.531
C 1.671 -0.334 0.042
C -1.717 -0.930 -1.738
O -2.857 0.020 0.639
C 2.332 -0.696 1.170
O -2.595 1.206 -2.361
C -0.702 -0.270 -0.811
H 2.221 -1.631 1.689
C 0.644 -0.998 -0.797
H 3.311 2.364 0.442
S -1.456 -0.241 0.828
H -0.578 0.772 -1.111
H 3.823 0.498 2.371
O -1.052 -1.427 1.529
H 0.996 -1.056 -1.829
H 0.314 1.041 1.738
H -1.203 -1.260 -2.645
H -1.013 2.053 1.058
H -1.239 1.199 2.610
C -2.799 0.031 -2.179
O 2.025 0.934 -0.323
C 2.928 1.373 0.597
H -3.790 -0.407 -2.373
H -2.163 -1.815 -1.283
H 0.504 -2.013 -0.429

### CS(=O)(=O)[C@H](CN)CC=O, C5H11NO3S

Rotational constants (GHz): 1.620, 0.877, 0.690

21
C5H11NO3S
H -2.314 0.320 0.384
H -1.480 1.790 0.828
S 0.122 1.107 -1.239
C -1.429 0.700 0.901
H 1.919 -0.281 -1.848
N 1.095 -1.911 -0.179
O 0.031 2.499 -0.891
H -0.766 -1.778 0.866
C -0.150 0.168 0.271
C 1.788 0.787 -1.713
H 1.013 -2.860 -0.519
O -0.750 0.574 -2.250
H 2.450 1.170 -0.940
C -1.532 0.345 2.358
H -0.827 -1.501 -0.877
O -0.671 -0.225 2.984
H -2.468 0.658 2.852
H 1.927 1.339 -2.640
H 1.580 -1.964 0.708
C -0.232 -1.335 0.021
H 0.693 0.399 0.926